## Conformers (computed, gas phase, atoms numbered as in the SMILES, hydrogens last, ±0.1 kcal/mol)

### CN(C)C1C=CCC=C1

conformer: shape, ΔE (kcal/mol)
1: C1-N2-C4-C5 70°, 0.00
2: C1-N2-C4-C5 -179°, 2.99

### CC(=O)CCCCS(C)(=O)=O

1: C1-C2-C4-C5 -171°; C2-C4-C5-C6 81°; C4-C5-C6-C7 -72°; C5-C6-C7-S8 105°; C6-C7-S8-C9 -163°, 0.00
2: C1-C2-C4-C5 -179°; C2-C4-C5-C6 71°; C4-C5-C6-C7 -177°; C5-C6-C7-S8 62°; C6-C7-S8-C9 47°, 1.00
3: C1-C2-C4-C5 77°; C2-C4-C5-C6 86°; C4-C5-C6-C7 -51°; C5-C6-C7-S8 -71°; C6-C7-S8-C9 167°, 1.10
4: C1-C2-C4-C5 176°; C2-C4-C5-C6 -70°; C4-C5-C6-C7 177°; C5-C6-C7-S8 178°; C6-C7-S8-C9 67°, 1.16
5: C1-C2-C4-C5 84°; C2-C4-C5-C6 54°; C4-C5-C6-C7 51°; C5-C6-C7-S8 62°; C6-C7-S8-C9 169°, 1.45

### C(=N/[C@@H]1CC[C@@H]2CCCN[C@@H]2SC1)/N1CO[C@@]23CCC[C@@H]2OC[C@@H]13

1: C1-N2-C3-C4 -167°; N2-C1-N14-C15 29°; C5 on C6 equatorial; S12 on C11 axial, 0.00
2: C1-N2-C3-C4 -129°; N2-C1-N14-C15 -50°, 2.17
3: C1-N2-C3-C4 -73°; N2-C1-N14-C15 -32°, 2.29
4: C1-N2-C3-C4 -124°; N2-C1-N14-C15 -39°, 2.35
5: C1-N2-C3-C4 -162°; N2-C1-N14-C15 17°, 3.35

### C(=N/[C@@H]1CC[C@@H]2CCCN[C@@H]2SC1)/N1CO[C@]23CCC[C@H]2OC[C@H]13

1: C1-N2-C3-C4 96°; N2-C1-N14-C15 -178°; C5 on C6 axial; S12 on C11 equatorial, 0.00
2: C1-N2-C3-C4 -173°; N2-C1-N14-C15 33°; C5 on C6 axial; S12 on C11 equatorial, 2.67
3: C1-N2-C3-C4 -170°; N2-C1-N14-C15 -178°, 3.88
4: C1-N2-C3-C4 -170°; N2-C1-N14-C15 -177°, 3.91
5: C1-N2-C3-C4 -170°; N2-C1-N14-C15 30°, 5.89

### C[C@@H](S)Cl

1: C1-C2-S3-H9 -177°, 0.00
2: C1-C2-S3-H9 54°, 0.16
3: C1-C2-S3-H9 -58°, 1.40

### NC(=O)C[C@@H](Cl)C(F)(F)F

1: H11-N1-C2-O3 -5°; N1-C2-C4-C5 -141°; C2-C4-C5-Cl6 71°; C4-C5-C7-F8 -58°, 0.00
2: H11-N1-C2-O3 170°; N1-C2-C4-C5 143°; C2-C4-C5-Cl6 159°; C4-C5-C7-F8 56°, 1.02
3: H11-N1-C2-O3 11°; N1-C2-C4-C5 69°; C2-C4-C5-Cl6 -71°; C4-C5-C7-F8 174°, 3.21
4: H11-N1-C2-O3 -8°; N1-C2-C4-C5 64°; C2-C4-C5-Cl6 62°; C4-C5-C7-F8 -58°, 3.38